Reaction enthalpies from bond strengths (calculated, isolated molecules, 298.15 K, bond dissociation enthalpies in kJ/mol, from a machine-learned potential, ±2 kJ/mol)

NC1=CC1 + bromine (BrBr) → BrC1=CC1 + NBr; broken C-N in NC1=CC1 429, Br-Br in bromine (BrBr) 192; formed C-Br in BrC1=CC1 324, N-Br in NBr 218; ΔH 621 - 542 = 79 kJ/mol

NCC1C=C1C=O + hydrogen sulfide (S) → NS + CC1C=C1C=O; broken N-C in NCC1C=C1C=O 345, S-H in hydrogen sulfide (S) 380; formed N-S in NS 279, C-H in CC1C=C1C=O 408; ΔH 725 - 687 = 38 kJ/mol

NCC1C=C1CO + chlorine (ClCl) → NCl + OCC1=CC1CCl; broken N-C in NCC1C=C1CO 356, Cl-Cl in chlorine (ClCl) 242; formed N-Cl in NCl 256, C-Cl in OCC1=CC1CCl 345; ΔH 598 - 601 = -3 kJ/mol

NCC1C=C1c1ccncc1 + water (O) → NCC1C=C1O + pyridine (c1ccncc1); broken C-C in NCC1C=C1c1ccncc1 483, O-H in water (O) 496; formed C-O in NCC1C=C1O 438, C-H in pyridine (c1ccncc1) 468; ΔH 979 - 906 = 73 kJ/mol